Bonds broken and formed (computed, isolated molecules, 298.15 K, bond dissociation enthalpies in kJ/mol, ±2 kJ/mol)

CC(=O)COC(C)=O + hydrogen fluoride, F → CC(=O)OCC(=O)F + methane, C: ΔH -14.7 kJ/mol
  broken: C-C in CC(=O)COC(C)=O 357.9, F-H in hydrogen fluoride, F 570.3
  formed: C-F in CC(=O)OCC(=O)F 504.9, C-H in methane, C 438.0

CC(N)(C#N)C(F)F + hydrogen, [H][H] → CC(N)C#N + FCF: ΔH -16.3 kJ/mol
  broken: C-C in CC(N)(C#N)C(F)F 320.1, H-H in hydrogen, [H][H] 435.4
  formed: C-H in CC(N)C#N 346.7, C-H in FCF 425.1

O=CC=COC(F)(F)F + hydrogen, [H][H] → O=CC=CO + fluoroform, FC(F)F: ΔH -69.0 kJ/mol
  broken: O-C in O=CC=COC(F)(F)F 335.9, H-H in hydrogen, [H][H] 435.4
  formed: O-H in O=CC=CO 394.2, C-H in fluoroform, FC(F)F 446.1

Fc1ncc(Br)cn1 + methane, C → fluoromethane, CF + Brc1cncnc1: ΔH 57.7 kJ/mol
  broken: F-C in Fc1ncc(Br)cn1 540.6, C-H in methane, C 438.0
  formed: F-C in fluoromethane, CF 461.5, C-H in Brc1cncnc1 459.4

CC(F)C(=O)O + chloromethane, CCl → acetic acid, CC(=O)O + CC(F)Cl: ΔH -28.8 kJ/mol
  broken: C-C in CC(F)C(=O)O 371.5, C-Cl in chloromethane, CCl 349.7
  formed: C-C in acetic acid, CC(=O)O 392.3, C-Cl in CC(F)Cl 357.7